Computed bonds broken and formed (gas phase, 298.15 K, bond dissociation enthalpies in kJ/mol, from a machine-learned potential, ±2 kJ/mol)

CC(=O)OCC(N)CS + water (O) → acetic acid (CC(=O)O) + NC(CO)CS: ΔH 10.9 kJ/mol
  broken: C-O in CC(=O)OCC(N)CS 414.6, O-H in water (O) 496.4
  formed: C-O in acetic acid (CC(=O)O) 457.5, O-H in NC(CO)CS 442.6

CC#CC=C=CBr + chloromethane (CCl) → methane (C) + ClCC#CC=C=CBr: ΔH 2.5 kJ/mol
  broken: H-C in CC#CC=C=CBr 367.8, C-Cl in chloromethane (CCl) 349.7
  formed: H-C in methane (C) 438.0, C-Cl in ClCC#CC=C=CBr 277.0